## Computed electron affinities of radicals (isolated molecules, 298.15 K, from a machine-learned potential, ±0.03 eV)

radical: anion; electron affinity (eV)
[CH2]S(=O)(=O)C(NC(=O)OC)c1cc(C(F)F)ncn1: [CH2-]S(=O)(=O)C(NC(=O)OC)c1cc(C(F)F)ncn1; 2.877
COC(=O)N[C](c1cc(C(F)F)ncn1)S(C)(=O)=O: COC(=O)N[C-](c1cc(C(F)F)ncn1)S(C)(=O)=O; 3.062
COC(=O)[N]C(c1cc(C(F)F)ncn1)S(C)(=O)=O: COC(=O)[N-]C(c1cc(C(F)F)ncn1)S(C)(=O)=O; 3.883